Bond dissociation enthalpies (computed, gas phase, 298.15 K, ±1.9 kJ/mol)

**NCC#CCF**

bond	radicals formed	bond dissociation enthalpy (kJ/mol)
C-N	amino radical ([NH2]) + [CH2]C#CCF	308
C-C	[CH2]N + [C]#CCF	491
C-C	[C]#CCN + [CH2]F	512
C-F	[CH2]C#CCN + fluorine atom ([F])	409
N-H	[NH]CC#CCF + hydrogen atom ([H])	424
C-H	N[CH]C#CCF + hydrogen atom ([H])	337
C-H	NCC#C[CH]F + hydrogen atom ([H])	370

**C=Cc1cscc1N**

bond	radicals formed	bond dissociation enthalpy (kJ/mol)
C-C	vinyl radical ([CH]=C) + Nc1[c]csc1	498
C-N	C=Cc1[c]csc1 + amino radical ([NH2])	433
C-H	[CH]=Cc1cscc1N + hydrogen atom ([H])	459
C-H	C=[C]c1cscc1N + hydrogen atom ([H])	428
C-H	C=Cc1[c]scc1N + hydrogen atom ([H])	493
C-H	C=Cc1cs[c]c1N + hydrogen atom ([H])	495
N-H	C=Cc1cscc1[NH] + hydrogen atom ([H])	366

**CON1CCCC1=O**

bond	radicals formed	bond dissociation enthalpy (kJ/mol)
C-O	methyl radical ([CH3]) + [O]N1CCCC1=O	240
N-O	methoxy radical (C[O]) + O=C1CCC[N]1	251
C-H	[CH2]ON1CCCC1=O + hydrogen atom ([H])	413
C-H	CON1[CH]CCC1=O + hydrogen atom ([H])	393
C-H	CON1C[CH]CC1=O + hydrogen atom ([H])	414
C-H	CON1CC[CH]C1=O + hydrogen atom ([H])	396